**Conformers of CSCC(=O)[S@](C)=O, calculated (isolated molecules, atoms numbered as in the SMILES, hydrogens last, ±0.4 kJ/mol)**

conformer: shape | relative energy (kJ/mol)
- 1: C1-S2-C3-C4 71°; S2-C3-C4-O5 -97°; C3-C4-S6-C7 130° | 0.00
- 2: C1-S2-C3-C4 -71°; S2-C3-C4-O5 92°; C3-C4-S6-C7 114° | 0.57
- 3: C1-S2-C3-C4 -118°; S2-C3-C4-O5 -104°; C3-C4-S6-C7 130° | 2.59
- 4: C1-S2-C3-C4 -68°; S2-C3-C4-O5 7°; C3-C4-S6-C7 123° | 8.93